Conformers (calculated, isolated molecules, atoms numbered as in the SMILES, hydrogens last, ±0.4 kJ/mol)

NC/C=C\C=N\S:

conformer: shape, energy above the lowest (kJ/mol)
- 1: H8-N1-C2-C3 -67°; N1-C2-C3-C4 123°; C3-C4-C5-N6 -180°; C5-N6-S7-H15 -180°, 0.0
- 2: H8-N1-C2-C3 173°; N1-C2-C3-C4 59°; C3-C4-C5-N6 178°; C5-N6-S7-H15 179°, 3.8
- 3: H8-N1-C2-C3 55°; N1-C2-C3-C4 81°; C3-C4-C5-N6 -22°; C5-N6-S7-H15 178°, 5.3
- 4: H8-N1-C2-C3 170°; N1-C2-C3-C4 108°; C3-C4-C5-N6 178°; C5-N6-S7-H15 180°, 6.1
- 5: H8-N1-C2-C3 -172°; N1-C2-C3-C4 -157°; C3-C4-C5-N6 -18°; C5-N6-S7-H15 176°, 7.5

NC/C=C/C=N/c1ccco1:

- 1: H12-N1-C2-C3 -59°; N1-C2-C3-C4 0°; C3-C4-C5-N6 -180°; C5-N6-C7-C8 180°, 0.0
- 2: H12-N1-C2-C3 68°; N1-C2-C3-C4 -125°; C3-C4-C5-N6 -179°; C5-N6-C7-C8 -179°, 0.8
- 3: H12-N1-C2-C3 -54°; N1-C2-C3-C4 117°; C3-C4-C5-N6 180°; C5-N6-C7-C8 -180°, 1.3
- 4: H12-N1-C2-C3 175°; N1-C2-C3-C4 -5°; C3-C4-C5-N6 180°; C5-N6-C7-C8 180°, 1.7
- 5: H12-N1-C2-C3 61°; N1-C2-C3-C4 123°; C3-C4-C5-N6 -180°; C5-N6-C7-C8 180°, 7.8

NC/C=C/C=N\c1ccco1:

- 1: H12-N1-C2-C3 59°; N1-C2-C3-C4 1°; C3-C4-C5-N6 -180°; C5-N6-C7-C8 180°, 0.0
- 2: H12-N1-C2-C3 -68°; N1-C2-C3-C4 125°; C3-C4-C5-N6 180°; C5-N6-C7-C8 -180°, 1.5
- 3: H12-N1-C2-C3 -174°; N1-C2-C3-C4 -129°; C3-C4-C5-N6 179°; C5-N6-C7-C8 179°, 1.5
- 4: H12-N1-C2-C3 -176°; N1-C2-C3-C4 3°; C3-C4-C5-N6 -180°; C5-N6-C7-C8 178°, 1.7

NC/C=C\C=N/c1ccco1:

- 1: H12-N1-C2-C3 -68°; N1-C2-C3-C4 130°; C3-C4-C5-N6 176°; C5-N6-C7-C8 176°, 0.0
- 2: H12-N1-C2-C3 62°; N1-C2-C3-C4 118°; C3-C4-C5-N6 178°; C5-N6-C7-C8 176°, 0.5

NC/N=C/C=C\C1CC1:

- 1: H10-N1-C2-N3 -56°; N1-C2-N3-C4 -122°; N3-C4-C5-C6 -178°; C5-C6-C7-C8 -62°, 0.0
- 2: H10-N1-C2-N3 171°; N1-C2-N3-C4 120°; N3-C4-C5-C6 180°; C5-C6-C7-C8 147°, 1.1
- 3: H10-N1-C2-N3 -56°; N1-C2-N3-C4 -124°; N3-C4-C5-C6 178°; C5-C6-C7-C8 -35°, 4.8
- 4: H10-N1-C2-N3 -54°; N1-C2-N3-C4 -124°; N3-C4-C5-C6 180°; C5-C6-C7-C8 54°, 9.9

NC/N=C\C=C\C1CC1:

- 1: H10-N1-C2-N3 -57°; N1-C2-N3-C4 -178°; N3-C4-C5-C6 180°; C5-C6-C7-C8 -79°, 0.0
- 2: H10-N1-C2-N3 -57°; N1-C2-N3-C4 -178°; N3-C4-C5-C6 177°; C5-C6-C7-C8 0°, 0.1
- 3: H10-N1-C2-N3 -61°; N1-C2-N3-C4 101°; N3-C4-C5-C6 -178°; C5-C6-C7-C8 -76°, 5.0
- 4: H10-N1-C2-N3 -167°; N1-C2-N3-C4 -168°; N3-C4-C5-C6 -179°; C5-C6-C7-C8 -33°, 10.4